## Computed geometry of NCc1ccc2c(Cl)cc(S(N)(=O)=O)c(N)c2n1, C10H11ClN4O2S (isolated molecules, Å, at the energy minimum)

Rotational constants (GHz): 0.537, 0.229, 0.167

29
C10H11ClN4O2S
C -0.066 0.074 0.105
C -1.906 1.423 -0.189
H -3.382 1.441 1.379
C -1.749 0.128 1.828
C 1.477 -1.744 1.575
N 1.540 0.032 -1.695
C 0.293 -1.299 2.088
Cl -0.229 -1.861 3.640
O 4.128 -0.886 -0.949
S 3.396 -1.961 -0.354
C -0.514 -0.381 1.365
H 0.962 0.790 -2.025
H -1.948 2.793 -1.794
N 2.943 -2.924 -1.596
H -4.024 3.889 -0.870
H 2.095 -2.440 2.122
H 2.440 -3.742 -1.281
C 1.176 -0.388 -0.439
H -2.733 4.055 0.101
O 3.976 -2.811 0.628
C -2.442 1.021 1.057
C 1.912 -1.292 0.310
H 2.533 0.146 -1.835
H -2.130 -0.196 2.786
H 2.447 -2.411 -2.315
C -2.659 2.384 -1.074
H -3.399 1.812 -1.639
N -3.378 3.379 -0.285
N -0.758 0.970 -0.645